Effects of one substituent (calculated, isolated molecules, 298.15 K, ±0.02 eV)

Bond dissociation enthalpy:

| substituent | molecule | product | bond dissociation enthalpy (eV) |
| --- | --- | --- | --- |
| formyl | O=CCNCc1ccccc1 | O=C[CH]NCc1ccccc1 + [H] | 3.222 |
| acetyl | CC(=O)CNCc1ccccc1 | CC(=O)[CH]NCc1ccccc1 + [H] | 3.313 |
| vinyl | C=CCNCc1ccccc1 | C=C[CH]NCc1ccccc1 + [H] | 3.375 |
| carboxy | O=C(O)CNCc1ccccc1 | O=C(O)[CH]NCc1ccccc1 + [H] | 3.465 |
| methoxycarbonyl | COC(=O)CNCc1ccccc1 | COC(=O)[CH]NCc1ccccc1 + [H] | 3.510 |
| phenyl | c1ccc(CNCc2ccccc2)cc1 | [CH](NCc1ccccc1)c1ccccc1 + [H] | 3.532 |
| ethynyl | C#CCNCc1ccccc1 | C#C[CH]NCc1ccccc1 + [H] | 3.552 |
| cyano | N#CCNCc1ccccc1 | N#C[CH]NCc1ccccc1 + [H] | 3.621 |
| nitro | O=[N+]([O-])CNCc1ccccc1 | O=[N+]([O-])[CH]NCc1ccccc1 + [H] | 3.686 |
| carbamoyl | NC(=O)CNCc1ccccc1 | NC(=O)[CH]NCc1ccccc1 + [H] | 3.766 |
| methylsulfonyl | CS(=O)(=O)CNCc1ccccc1 | CS(=O)(=O)[CH]NCc1ccccc1 + [H] | 3.857 |
| methylthio | CSCNCc1ccccc1 | CS[CH]NCc1ccccc1 + [H] | 3.875 |
| mercapto | SCNCc1ccccc1 | S[CH]NCc1ccccc1 + [H] | 3.937 |
| aminomethyl | NCCNCc1ccccc1 | NC[CH]NCc1ccccc1 + [H] | 3.956 |
| amino | NCNCc1ccccc1 | N[CH]NCc1ccccc1 + [H] | 3.957 |
| cyclopropyl | c1ccc(CNCC2CC2)cc1 | [CH](NCc1ccccc1)C1CC1 + [H] | 3.964 |
| trifluoromethyl | FC(F)(F)CNCc1ccccc1 | FC(F)(F)[CH]NCc1ccccc1 + [H] | 3.982 |
| methyl | CCNCc1ccccc1 | C[CH]NCc1ccccc1 + [H] | 3.983 |
| hydroxymethyl | OCCNCc1ccccc1 | OC[CH]NCc1ccccc1 + [H] | 3.987 |
| benzyl | c1ccc(CCNCc2ccccc2)cc1 | [CH](Cc1ccccc1)NCc1ccccc1 + [H] | 3.995 |
| ethyl | CCCNCc1ccccc1 | CC[CH]NCc1ccccc1 + [H] | 3.995 |
| dimethylamino | CN(C)CNCc1ccccc1 | CN(C)[CH]NCc1ccccc1 + [H] | 3.997 |
| isopropyl | CC(C)CNCc1ccccc1 | CC(C)[CH]NCc1ccccc1 + [H] | 4.013 |
| H | CNCc1ccccc1 | [CH2]NCc1ccccc1 + [H] | 4.017 |
| tert-butyl | CC(C)(C)CNCc1ccccc1 | CC(C)(C)[CH]NCc1ccccc1 + [H] | 4.026 |
| methoxy | COCNCc1ccccc1 | CO[CH]NCc1ccccc1 + [H] | 4.107 |
| acetamido | CC(=O)NCNCc1ccccc1 | CC(=O)N[CH]NCc1ccccc1 + [H] | 4.114 |
| hydroxy | OCNCc1ccccc1 | O[CH]NCc1ccccc1 + [H] | 4.116 |
| chloro | ClCNCc1ccccc1 | Cl[CH]NCc1ccccc1 + [H] | 4.196 |
| bromo | BrCNCc1ccccc1 | Br[CH]NCc1ccccc1 + [H] | 4.245 |
| acetoxy | CC(=O)OCNCc1ccccc1 | CC(=O)O[CH]NCc1ccccc1 + [H] | 4.291 |
| fluoro | FCNCc1ccccc1 | F[CH]NCc1ccccc1 + [H] | 4.324 |

Proton affinity:

| substituent | molecule | product | proton affinity (eV) |
| --- | --- | --- | --- |
| cyano | C=CN1CCN(C#N)CC1 | C=CN1CC[NH+](C#N)CC1 | 8.318 |
| nitro | C=CN1CCN([N+](=O)[O-])CC1 | C=CN1CC[NH+]([N+](=O)[O-])CC1 | 8.512 |
| trifluoromethyl | C=CN1CCN(C(F)(F)F)CC1 | C=CN1CC[NH+](C(F)(F)F)CC1 | 8.849 |
| fluoro | C=CN1CCN(F)CC1 | C=CN1CC[NH+](F)CC1 | 8.981 |
| ethynyl | C#CN1CCN(C=C)CC1 | C#C[NH+]1CCN(C=C)CC1 | 9.077 |
| chloro | C=CN1CCN(Cl)CC1 | C=CN1CC[NH+](Cl)CC1 | 9.123 |
| bromo | C=CN1CCN(Br)CC1 | C=CN1CC[NH+](Br)CC1 | 9.254 |
| mercapto | C=CN1CCN(S)CC1 | C=CN1CC[NH+](S)CC1 | 9.262 |
| hydroxy | C=CN1CCN(O)CC1 | C=CN1CC[NH+](O)CC1 | 9.333 |
| methoxy | C=CN1CCN(OC)CC1 | C=CN1CC[NH+](OC)CC1 | 9.496 |
| methylthio | C=CN1CCN(SC)CC1 | C=CN1CC[NH+](SC)CC1 | 9.506 |
| acetoxy | C=CN1CCN(OC(C)=O)CC1 | C=CN1CC[NH+](OC(C)=O)CC1 | 9.622 |
| amino | C=CN1CCN(N)CC1 | C=CN1CC[NH+](N)CC1 | 9.642 |
| acetamido | C=CN1CCN(NC(C)=O)CC1 | C=CN1CC[NH+](NC(C)=O)CC1 | 9.672 |
| H | C=CN1CCNCC1 | C=CN1CC[NH2+]CC1 | 9.689 |
| dimethylamino | C=CN1CCN(N(C)C)CC1 | C=CN1CC[NH+](N(C)C)CC1 | 9.840 |
| cyclopropyl | C=CN1CCN(C2CC2)CC1 | C=CN1CC[NH+](C2CC2)CC1 | 9.871 |
| methyl | C=CN1CCN(C)CC1 | C=CN1CC[NH+](C)CC1 | 9.872 |
| ethyl | C=CN1CCN(CC)CC1 | C=CN1CC[NH+](CC)CC1 | 9.975 |
| phenyl | C=CN1CCN(c2ccccc2)CC1 | C=CN1CC[NH+](c2ccccc2)CC1 | 10.034 |
| aminomethyl | C=CN1CCN(CN)CC1 | C=CN1CC[NH+](CN)CC1 | 10.039 |
| hydroxymethyl | C=CN1CCN(CO)CC1 | C=CN1CC[NH+](CO)CC1 | 10.040 |
| benzyl | C=CN1CCN(Cc2ccccc2)CC1 | C=CN1CC[NH+](Cc2ccccc2)CC1 | 10.041 |
| isopropyl | C=CN1CCN(C(C)C)CC1 | C=CN1CC[NH+](C(C)C)CC1 | 10.073 |
| tert-butyl | C=CN1CCN(C(C)(C)C)CC1 | C=CN1CC[NH+](C(C)(C)C)CC1 | 10.151 |